## Reaction energies (calculated, gas phase, 298.15 K, ±0.6 to 1.2 kcal/mol)

reaction,ΔH (kcal/mol)
CC1CCCC(C(C)C)N1 + ClCl (chlorine) ⇌ CC1CCCC(C(C)(C)Cl)N1 + Cl (hydrogen chloride),-34.6
O=CC1CCCCC1c1ccccc1 + O[N+](=O)[O-] (nitric acid) ⇌ O=CC1CCCCC1c1ccc([N+](=O)[O-])cc1 + O (water),-31.1
CS(=O)(=O)c1cncc(Br)c1 + Cl (hydrogen chloride) ⇌ CS(=O)(=O)c1cncc(Cl)c1 + Br (hydrogen bromide),1.2
S=C(Cc1cccs1)OCc1ccc(Cl)cc1 + ClCl (chlorine) ⇌ S=C(Cc1cccs1)OC(Cl)c1ccc(Cl)cc1 + Cl (hydrogen chloride),-28.2
c1cc2nnoc2cn1 + ClCl (chlorine) ⇌ Clc1cc2nnoc2cn1 + Cl (hydrogen chloride),-28.5
CC(=O)Nc1ccc2nc(O)[nH]c2c1 + O[N+](=O)[O-] (nitric acid) ⇌ CC(=O)Nc1cc([N+](=O)[O-])c2nc(O)[nH]c2c1 + O (water),-26.6
NC(=O)CC=NCC(=O)O + C (methane) ⇌ CCC=NCC(=O)O + NC=O (formamide),10.0
O=[N+]([O-])CC=Cc1cccc(F)c1 + ClCl (chlorine) ⇌ O=[N+]([O-])CC=Cc1cc(F)cc(Cl)c1 + Cl (hydrogen chloride),-28.3
COC(Cl)NC(=O)c1ccccc1 + O[N+](=O)[O-] (nitric acid) ⇌ COC(Cl)NC(=O)c1ccc([N+](=O)[O-])cc1 + O (water),-29.0
C#CC(F)(F)C1c2c(cccc2[Si](C)(C)C)NC1(S)C=NO + ClCl (chlorine) ⇌ C#CC(F)(F)C1(Cl)c2c(cccc2[Si](C)(C)C)NC1(S)C=NO + Cl (hydrogen chloride),-18.4
NCc1ccon1 + ClCl (chlorine) ⇌ NC(Cl)c1ccon1 + Cl (hydrogen chloride),-32.0
C#Cc1cncc(C(C)C)c1 + ClCl (chlorine) ⇌ C#Cc1cncc(C(C)(C)Cl)c1 + Cl (hydrogen chloride),-30.4